## Reaction enthalpies from bond strengths, calculated (gas phase, 298.15 K, bond dissociation enthalpies in kJ/mol, machine-learned potential, ±1.8 kJ/mol)

N=CC(F)(F)F + N -> NF + N=CC(F)F; broken F-C in N=CC(F)(F)F 487.1, N-H in N 448.6; formed F-N in NF 291.8, C-H in N=CC(F)F 384.1; ΔH 935.7 - 675.9 = 259.8 kJ/mol